# Calculated bond dissociation enthalpies (isolated molecules, 298.15 K, machine-learned potential, ±0.5 kcal/mol)

## N#COCc1cnon1

bond: radicals formed; bond dissociation enthalpy (kcal/mol)
- C-O: [C]#N + [O]Cc1cnon1; 107.4
- C-O: N#C[O] + [CH2]c1cnon1; 52.9
- C-C: [CH2]OC#N + [c]1cnon1; 109.6
- C-H: N#CO[CH]c1cnon1 + [H]; 92.3
- C-H: N#COCc1[c]non1 + [H]; 121.0

## N#COc1c[nH]nn1

- C-O: [C]#N + [O]c1c[nH]nn1; 81.6
- C-O: N#C[O] + [c]1c[nH]nn1; 80.5
- C-H: N#COc1[c][nH]nn1 + [H]; 123.9
- N-H: N#COC1=C[N]N=N1 + [H]; 105.3